## Reaction thermochemistry (calculated, gas phase, 298.15 K, ±3 kJ/mol)

reaction: type | heat of reaction (kJ/mol)
FC(F)(F)C1CN=NN1 + ClCl (chlorine) ⇌ FC(F)(F)C1(Cl)CN=NN1 + Cl (hydrogen chloride): chlorination of a saturated carbon | -117.2
FC(F)(F)C1CN=NN1 + C (methane) ⇌ CC1CN=NN1 + FC(F)F (fluoroform): exchange of groups with methane | 22.8
FC(F)(F)C1CN=NN1 + ClCl (chlorine) ⇌ FC(F)(F)C1NN=NC1Cl + Cl (hydrogen chloride): chlorination of a saturated carbon | -109.2
FC(F)C1CN=NN1 + ClCl (chlorine) ⇌ FC(F)C1NN=NC1Cl + Cl (hydrogen chloride): chlorination of a saturated carbon | -109.6
FC(F)C1CN=NN1 + ClCl (chlorine) ⇌ FC(F)C1(Cl)CN=NN1 + Cl (hydrogen chloride): chlorination of a saturated carbon | -122.8
FC(F)C1CN=NN1 + C (methane) ⇌ CC1CN=NN1 + FCF: exchange of groups with methane | 28.1
FC(F)N1CCN=N1 + ClCl (chlorine) ⇌ FC(F)(Cl)N1CCN=N1 + Cl (hydrogen chloride): chlorination of a saturated carbon | -109.2
FC(F)N1CCN=N1 + ClCl (chlorine) ⇌ FC(F)N1N=NCC1Cl + Cl (hydrogen chloride): chlorination of a saturated carbon | -116.1
FCC1CN=NN1 + ClCl (chlorine) ⇌ FCC1(Cl)CN=NN1 + Cl (hydrogen chloride): chlorination of a saturated carbon | -131.4
FCC1CN=NN1 + ClCl (chlorine) ⇌ FCC1NN=NC1Cl + Cl (hydrogen chloride): chlorination of a saturated carbon | -113.9
FCC1CN=NN1 + C (methane) ⇌ CC1CN=NN1 + CF (fluoromethane): exchange of groups with methane | 20.8